## Bonds broken and formed (computed, isolated molecules, 298.15 K, bond dissociation enthalpies in kcal/mol, machine-learned potential, ±0.5 kcal/mol)

O=C(O)CC(F)(F)F + C (methane) → COC(=O)CC(F)(F)F + [H][H] (hydrogen): ΔH 22.2 kcal/mol
  broken: O-H in O=C(O)CC(F)(F)F 111.3, C-H in C (methane) 104.7
  formed: O-C in COC(=O)CC(F)(F)F 89.7, H-H in [H][H] (hydrogen) 104.1